Calculated deprotonation enthalpies (gas phase, 298.15 K, ±0.02 eV)

ONc1nnco1:

| ion formed | atom | deprotonation enthalpy (eV) |
| --- | --- | --- |
| O[N-]c1nnco1 | N | 14.778 |
| [O-]Nc1nnco1 | O | 15.316 |

CCCC=C=CC(C)=O:

| ion formed | atom | deprotonation enthalpy (eV) |
| --- | --- | --- |
| [CH2-]C(=O)C=C=CCCC | C | 15.913 |

C=CC1=CCCS1(=O)=O:

| ion formed | atom | deprotonation enthalpy (eV) |
| --- | --- | --- |
| C=CC1=CC[CH-]S1(=O)=O | C | 16.043 |

CCc1nc(CO)ns1:

| ion formed | atom | deprotonation enthalpy (eV) |
| --- | --- | --- |
| CCc1nc(C[O-])ns1 | O | 16.149 |

CC(C#N)c1ccco1:

| ion formed | atom | deprotonation enthalpy (eV) |
| --- | --- | --- |
| C[C-](C#N)c1ccco1 | C | 15.340 |

N#CCCC(N)=NO:

| ion formed | atom | deprotonation enthalpy (eV) |
| --- | --- | --- |
| N#CCCC([NH-])=NO | N | 15.365 |
| N#CCCC(N)=N[O-] | O | 15.490 |
| N#C[CH-]CC(N)=NO | C | 15.786 |

OC1C=COC1:

| ion formed | atom | deprotonation enthalpy (eV) |
| --- | --- | --- |
| [O-]C1C=COC1 | O | 16.120 |

O=COCS:

| ion formed | atom | deprotonation enthalpy (eV) |
| --- | --- | --- |
| O=COC[S-] | S | 14.800 |

N#CC1CC(C=O)CO1:

| ion formed | atom | deprotonation enthalpy (eV) |
| --- | --- | --- |
| N#CC1C[C-](C=O)CO1 | C | 15.109 |
| N#C[C-]1CC(C=O)CO1 | C | 15.860 |

CSCNC(=O)CS:

| ion formed | atom | deprotonation enthalpy (eV) |
| --- | --- | --- |
| CSCNC(=O)C[S-] | S | 14.598 |
| CSC[N-]C(=O)CS | N | 15.016 |
| CSCNC(=O)[CH-]S | C | 15.442 |